Vibrations (calculated, isolated molecules, harmonic)

CCC/C=C/c1cccc(OC)c1, C12H16O:

Harmonic vibrations (cm^-1): 20, 54, 68, 90, 99, 131, 206, 229, 244, 266, 282, 290, 325, 391, 454, 462, 496, 563, 608, 622, 698, 742, 760, 789, 829, 866, 885, 902, 912, 974, 985, 991, 1012, 1035, 1072, 1086, 1101, 1122, 1153, 1178, 1183, 1197, 1225, 1252, 1292, 1298, 1306, 1326, 1335, 1355, 1370, 1395, 1417, 1467, 1486, 1493, 1500, 1506, 1507, 1515, 1517, 1529, 1636, 1649, 1706, 3012, 3020, 3031, 3035, 3057, 3077, 3087, 3109, 3116, 3134, 3140, 3157, 3181, 3196, 3211, 3221
Zero-point energy: 659 kJ/mol
Entropy at 298.15 K (vibrations below 60 cm^-1 counted as 60): 486.0 J/(mol K)
Rotational constants (GHz): 1.435, 0.325, 0.271

CCC/C=C\c1cccc(OC)c1, C12H16O:

Harmonic vibrations (cm^-1): 28, 49, 92, 100, 120, 143, 216, 231, 239, 272, 293, 307, 402, 435, 459, 471, 498, 558, 603, 672, 710, 729, 757, 762, 810, 876, 890, 904, 910, 949, 988, 997, 1007, 1013, 1068, 1085, 1101, 1121, 1135, 1178, 1181, 1193, 1219, 1248, 1283, 1298, 1304, 1316, 1329, 1355, 1385, 1416, 1443, 1463, 1489, 1495, 1502, 1505, 1507, 1516, 1517, 1529, 1634, 1648, 1693, 3016, 3022, 3032, 3033, 3061, 3082, 3086, 3105, 3116, 3136, 3155, 3159, 3181, 3196, 3211, 3230
Zero-point energy: 661 kJ/mol
Entropy at 298.15 K (vibrations below 60 cm^-1 counted as 60): 474.7 J/(mol K)
Rotational constants (GHz): 1.009, 0.572, 0.384